Bond dissociation enthalpy by substituent, computed (gas phase, 298.15 K, from a machine-learned potential, ±0.02 eV)

| substituent | molecule | product | bond dissociation enthalpy (eV) |
| --- | --- | --- | --- |
| bromo | CN1CC(Br)CC1=O | CN1CC(Br)[CH]C1=O + [H] | 4.077 |
| methylthio | CSC1CC(=O)N(C)C1 | CSC1[CH]C(=O)N(C)C1 + [H] | 4.078 |
| mercapto | CN1CC(S)CC1=O | CN1CC(S)[CH]C1=O + [H] | 4.097 |
| tert-butyl | CN1CC(C(C)(C)C)CC1=O | CN1CC(C(C)(C)C)[CH]C1=O + [H] | 4.099 |
| methylsulfonyl | CN1CC(S(C)(=O)=O)CC1=O | CN1CC(S(C)(=O)=O)[CH]C1=O + [H] | 4.116 |
| acetyl | CC(=O)C1CC(=O)N(C)C1 | CC(=O)C1[CH]C(=O)N(C)C1 + [H] | 4.124 |
| H | CN1CCCC1=O | CN1CC[CH]C1=O + [H] | 4.124 |
| phenyl | CN1CC(c2ccccc2)CC1=O | CN1CC(c2ccccc2)[CH]C1=O + [H] | 4.133 |
| aminomethyl | CN1CC(CN)CC1=O | CN1CC(CN)[CH]C1=O + [H] | 4.138 |
| ethyl | CCC1CC(=O)N(C)C1 | CCC1[CH]C(=O)N(C)C1 + [H] | 4.139 |
| cyclopropyl | CN1CC(C2CC2)CC1=O | CN1CC(C2CC2)[CH]C1=O + [H] | 4.144 |
| carbamoyl | CN1CC(C(N)=O)CC1=O | CN1CC(C(N)=O)[CH]C1=O + [H] | 4.145 |
| methyl | CC1CC(=O)N(C)C1 | CC1[CH]C(=O)N(C)C1 + [H] | 4.145 |
| benzyl | CN1CC(Cc2ccccc2)CC1=O | CN1CC(Cc2ccccc2)[CH]C1=O + [H] | 4.145 |
| isopropyl | CC(C)C1CC(=O)N(C)C1 | CC(C)C1[CH]C(=O)N(C)C1 + [H] | 4.146 |
| methoxycarbonyl | COC(=O)C1CC(=O)N(C)C1 | COC(=O)C1[CH]C(=O)N(C)C1 + [H] | 4.148 |
| formyl | CN1CC(C=O)CC1=O | CN1CC(C=O)[CH]C1=O + [H] | 4.149 |
| chloro | CN1CC(Cl)CC1=O | CN1CC(Cl)[CH]C1=O + [H] | 4.152 |
| carboxy | CN1CC(C(=O)O)CC1=O | CN1CC(C(=O)O)[CH]C1=O + [H] | 4.155 |
| vinyl | C=CC1CC(=O)N(C)C1 | C=CC1[CH]C(=O)N(C)C1 + [H] | 4.156 |
| amino | CN1CC(N)CC1=O | CN1CC(N)[CH]C1=O + [H] | 4.159 |
| hydroxymethyl | CN1CC(CO)CC1=O | CN1CC(CO)[CH]C1=O + [H] | 4.170 |
| nitro | CN1CC([N+](=O)[O-])CC1=O | CN1CC([N+](=O)[O-])[CH]C1=O + [H] | 4.183 |
| trifluoromethyl | CN1CC(C(F)(F)F)CC1=O | CN1CC(C(F)(F)F)[CH]C1=O + [H] | 4.190 |
| acetamido | CC(=O)NC1CC(=O)N(C)C1 | CC(=O)NC1[CH]C(=O)N(C)C1 + [H] | 4.194 |
| ethynyl | C#CC1CC(=O)N(C)C1 | C#CC1[CH]C(=O)N(C)C1 + [H] | 4.199 |
| dimethylamino | CN1CC(N(C)C)CC1=O | CN1CC(N(C)C)[CH]C1=O + [H] | 4.200 |
| methoxy | COC1CC(=O)N(C)C1 | COC1[CH]C(=O)N(C)C1 + [H] | 4.203 |
| hydroxy | CN1CC(O)CC1=O | CN1CC(O)[CH]C1=O + [H] | 4.206 |
| acetoxy | CC(=O)OC1CC(=O)N(C)C1 | CC(=O)OC1[CH]C(=O)N(C)C1 + [H] | 4.215 |
| cyano | CN1CC(C#N)CC1=O | CN1CC(C#N)[CH]C1=O + [H] | 4.223 |
| fluoro | CN1CC(F)CC1=O | CN1CC(F)[CH]C1=O + [H] | 4.239 |

| substituent | molecule | product | bond dissociation enthalpy (eV) |
| --- | --- | --- | --- |
| tert-butyl | CC(=O)OC(C)(C)CC(C)(C)C | [CH2]C(C)(CC(C)(C)C)OC(C)=O + [H] | 4.422 |
| acetoxy | CC(=O)OCC(C)(C)OC(C)=O | [CH2]C(C)(COC(C)=O)OC(C)=O + [H] | 4.437 |
| hydroxymethyl | CC(=O)OC(C)(C)CCO | [CH2]C(C)(CCO)OC(C)=O + [H] | 4.439 |
| H | CC(=O)OC(C)(C)C | [CH2]C(C)(C)OC(C)=O + [H] | 4.445 |
| dimethylamino | CC(=O)OC(C)(C)CN(C)C | [CH2]C(C)(CN(C)C)OC(C)=O + [H] | 4.446 |
| methylthio | CSCC(C)(C)OC(C)=O | [CH2]C(C)(CSC)OC(C)=O + [H] | 4.446 |
| ethyl | CCCC(C)(C)OC(C)=O | [CH2]C(C)(CCC)OC(C)=O + [H] | 4.448 |
| isopropyl | CC(=O)OC(C)(C)CC(C)C | [CH2]C(C)(CC(C)C)OC(C)=O + [H] | 4.448 |
| amino | CC(=O)OC(C)(C)CN | [CH2]C(C)(CN)OC(C)=O + [H] | 4.449 |
| methyl | CCC(C)(C)OC(C)=O | [CH2]C(C)(CC)OC(C)=O + [H] | 4.450 |
| phenyl | CC(=O)OC(C)(C)Cc1ccccc1 | [CH2]C(C)(Cc1ccccc1)OC(C)=O + [H] | 4.450 |
| fluoro | CC(=O)OC(C)(C)CF | [CH2]C(C)(CF)OC(C)=O + [H] | 4.452 |
| aminomethyl | CC(=O)OC(C)(C)CCN | [CH2]C(C)(CCN)OC(C)=O + [H] | 4.454 |
| vinyl | C=CCC(C)(C)OC(C)=O | [CH2]C(C)(CC=C)OC(C)=O + [H] | 4.454 |
| hydroxy | CC(=O)OC(C)(C)CO | [CH2]C(C)(CO)OC(C)=O + [H] | 4.455 |
| methoxy | COCC(C)(C)OC(C)=O | [CH2]C(C)(COC)OC(C)=O + [H] | 4.456 |
| bromo | CC(=O)OC(C)(C)CBr | [CH2]C(C)(CBr)OC(C)=O + [H] | 4.456 |
| cyclopropyl | CC(=O)OC(C)(C)CC1CC1 | [CH2]C(C)(CC1CC1)OC(C)=O + [H] | 4.456 |
| chloro | CC(=O)OC(C)(C)CCl | [CH2]C(C)(CCl)OC(C)=O + [H] | 4.457 |
| trifluoromethyl | CC(=O)OC(C)(C)CC(F)(F)F | [CH2]C(C)(CC(F)(F)F)OC(C)=O + [H] | 4.460 |
| methylsulfonyl | CC(=O)OC(C)(C)CS(C)(=O)=O | [CH2]C(C)(CS(C)(=O)=O)OC(C)=O + [H] | 4.461 |
| nitro | CC(=O)OC(C)(C)C[N+](=O)[O-] | [CH2]C(C)(C[N+](=O)[O-])OC(C)=O + [H] | 4.463 |
| carbamoyl | CC(=O)OC(C)(C)CC(N)=O | [CH2]C(C)(CC(N)=O)OC(C)=O + [H] | 4.465 |
| ethynyl | C#CCC(C)(C)OC(C)=O | C#CCC([CH2])(C)OC(C)=O + [H] | 4.470 |
| mercapto | CC(=O)OC(C)(C)CS | [CH2]C(C)(CS)OC(C)=O + [H] | 4.474 |
| acetyl | CC(=O)CC(C)(C)OC(C)=O | [CH2]C(C)(CC(C)=O)OC(C)=O + [H] | 4.475 |
| benzyl | CC(=O)OC(C)(C)CCc1ccccc1 | [CH2]C(C)(CCc1ccccc1)OC(C)=O + [H] | 4.476 |
| cyano | CC(=O)OC(C)(C)CC#N | [CH2]C(C)(CC#N)OC(C)=O + [H] | 4.483 |
| carboxy | CC(=O)OC(C)(C)CC(=O)O | [CH2]C(C)(CC(=O)O)OC(C)=O + [H] | 4.485 |
| formyl | CC(=O)OC(C)(C)CC=O | [CH2]C(C)(CC=O)OC(C)=O + [H] | 4.486 |
| methoxycarbonyl | COC(=O)CC(C)(C)OC(C)=O | [CH2]C(C)(CC(=O)OC)OC(C)=O + [H] | 4.495 |
| acetamido | CC(=O)NCC(C)(C)OC(C)=O | [CH2]C(C)(CNC(C)=O)OC(C)=O + [H] | 4.496 |

| substituent | molecule | product | bond dissociation enthalpy (eV) |
| --- | --- | --- | --- |
| vinyl | C=CC(N)C(=O)OCOC | C=C[CH]C(=O)OCOC + [NH2] | 2.916 |
| amino | COCOC(=O)C(N)N | COCOC(=O)[CH]N + [NH2] | 3.011 |
| dimethylamino | COCOC(=O)C(N)N(C)C | COCOC(=O)[CH]N(C)C + [NH2] | 3.014 |
| ethynyl | C#CC(N)C(=O)OCOC | C#C[CH]C(=O)OCOC + [NH2] | 3.064 |
| phenyl | COCOC(=O)C(N)c1ccccc1 | COCOC(=O)[CH]c1ccccc1 + [NH2] | 3.065 |
| acetamido | COCOC(=O)C(N)NC(C)=O | COCOC(=O)[CH]NC(C)=O + [NH2] | 3.067 |
| mercapto | COCOC(=O)C(N)S | COCOC(=O)[CH]S + [NH2] | 3.103 |
| methylthio | COCOC(=O)C(N)SC | COCOC(=O)[CH]SC + [NH2] | 3.164 |
| cyano | COCOC(=O)C(N)C#N | COCOC(=O)[CH]C#N + [NH2] | 3.273 |
| hydroxy | COCOC(=O)C(N)O | COCOC(=O)[CH]O + [NH2] | 3.291 |
| cyclopropyl | COCOC(=O)C(N)C1CC1 | COCOC(=O)[CH]C1CC1 + [NH2] | 3.332 |
| formyl | COCOC(=O)C(N)C=O | COCOC(=O)[CH]C=O + [NH2] | 3.383 |
| acetyl | COCOC(=O)C(N)C(C)=O | COCOC(=O)[CH]C(C)=O + [NH2] | 3.417 |
| methoxy | COCOC(=O)C(N)OC | CO[CH]C(=O)OCOC + [NH2] | 3.433 |
| carbamoyl | COCOC(=O)C(N)C(N)=O | COCOC(=O)[CH]C(N)=O + [NH2] | 3.451 |
| methyl | COCOC(=O)C(C)N | C[CH]C(=O)OCOC + [NH2] | 3.467 |
| carboxy | COCOC(=O)C(N)C(=O)O | COCOC(=O)[CH]C(=O)O + [NH2] | 3.471 |
| tert-butyl | COCOC(=O)C(N)C(C)(C)C | COCOC(=O)[CH]C(C)(C)C + [NH2] | 3.486 |
| ethyl | CCC(N)C(=O)OCOC | CC[CH]C(=O)OCOC + [NH2] | 3.499 |
| isopropyl | COCOC(=O)C(N)C(C)C | COCOC(=O)[CH]C(C)C + [NH2] | 3.507 |
| benzyl | COCOC(=O)C(N)Cc1ccccc1 | COCOC(=O)[CH]Cc1ccccc1 + [NH2] | 3.543 |
| aminomethyl | COCOC(=O)C(N)CN | COCOC(=O)[CH]CN + [NH2] | 3.567 |
| hydroxymethyl | COCOC(=O)C(N)CO | COCOC(=O)[CH]CO + [NH2] | 3.568 |
| H | COCOC(=O)CN | [CH2]C(=O)OCOC + [NH2] | 3.575 |
| methoxycarbonyl | COCOC(=O)C(N)C(=O)OC | COCOC(=O)[CH]C(=O)OC + [NH2] | 3.583 |
| chloro | COCOC(=O)C(N)Cl | COCOC(=O)[CH]Cl + [NH2] | 3.622 |
| acetoxy | COCOC(=O)C(N)OC(C)=O | COCOC(=O)[CH]OC(C)=O + [NH2] | 3.663 |
| bromo | COCOC(=O)C(N)Br | COCOC(=O)[CH]Br + [NH2] | 3.702 |
| trifluoromethyl | COCOC(=O)C(N)C(F)(F)F | COCOC(=O)[CH]C(F)(F)F + [NH2] | 3.739 |
| methylsulfonyl | COCOC(=O)C(N)S(C)(=O)=O | COCOC(=O)[CH]S(C)(=O)=O + [NH2] | 3.809 |
| fluoro | COCOC(=O)C(N)F | COCOC(=O)[CH]F + [NH2] | 3.850 |
| nitro | COCOC(=O)C(N)[N+](=O)[O-] | COCOC(=O)[CH][N+](=O)[O-] + [NH2] | 3.910 |